Isomers, computed (isolated molecules, 298.15 K, ±0.3 kcal/mol)

C11H22BBrN2O4:

isomer                                             ΔH relative to the lowest isomer listed (kcal/mol)
CC[C@@H]1C[C@@H](N(C)C)O[C@@]1(Br)N(C)B(O)OC(C)=O  5.4
CC[C@@H]1C[C@@H](N(C)C)O[C@]1(Br)N(C)B(O)OC(C)=O   3.3
CC[C@@H]1C[C@H](N(C)C)O[C@@]1(Br)N(C)B(O)OC(C)=O   3.2
CC[C@@H]1C[C@H](N(C)C)O[C@]1(Br)N(C)B(O)OC(C)=O    0.0

C14H18N2O2S2:

isomer                                              ΔH relative to the lowest isomer listed (kcal/mol)
O=C(Cc1csnn1)[C@@H]1O[C@@H]2SCCC[C@]23CCC[C@@H]13   37.3
O=C(Cc1csnn1)[C@@H]1O[C@@H]2SCCC[C@@]23CCC[C@H]13   11.5
O=C(Cc1csnn1)[C@@H]1O[C@@H]2SCCC[C@]23CCC[C@H]13    5.4
O=C(Cc1csnn1)[C@@H]1O[C@@H]2SCCC[C@@]23CCC[C@@H]13  0.0